## Electron affinities of radicals (computed, isolated molecules, 298.15 K, from a machine-learned potential, ±0.02 eV)

| radical | anion | electron affinity (eV) |
| --- | --- | --- |
| CCCC([NH])CF | CCCC([NH-])CF | 1.067 |
| CCCC([NH])O | CCCC([NH-])O | 1.452 |
| CCCC(N)[O] | CCCC(N)[O-] | 2.155 |
| CN(C)C([NH])CCCO | CN(C)C([NH-])CCCO | 1.773 |
| CN(C)C(N)CCC[O] | CN(C)C(N)CCC[O-] | 2.222 |
| CN(C)C([NH])CCCl | CN(C)C([NH-])CCCl | 1.472 |
| CN(C)C[C](N)C(N)=O | CN(C)C[C-](N)C(N)=O | 0.954 |
| CN(C)CC([NH])C(N)=O | CN(C)CC([NH-])C(N)=O | 1.463 |
| CN(C)CC(N)C([NH])=O | CN(C)CC(N)C([NH-])=O | 2.817 |
| CN(C)CC([NH])CC#N | CN(C)CC([NH-])CC#N | 1.500 |
| CN(C)CC(N)[CH]C#N | CN(C)CC(N)[CH-]C#N | 1.629 |
| CN(C)CC([NH])CF | CN(C)CC([NH-])CF | 1.125 |
| CN(C)CC[NH] | CN(C)CC[NH-] | 0.748 |